Conformers (calculated, isolated molecules, atoms numbered as in the SMILES, hydrogens last, ±0.004 eV):

C1CC[C@H]2SCN[C@H]2OC1

conformer,shape,energy above the lowest (eV)
1,differs in other angles,0.000
2,differs in other angles,0.010
3,differs in other angles,0.031
4,differs in other angles,0.049
5,differs in other angles,0.079

O=C(O)[C@H]1O[C@@H]1CCO

conformer,shape,energy above the lowest (eV)
1,O1-C2-O3-H10 -1°; O1-C2-C4-O5 -26°; O5-C6-C7-C8 -30°; C6-C7-C8-O9 69°; C7-C8-O9-H17 -57°; hydrogen bond O9-H···O5 2.07 Å,0.000
2,O1-C2-O3-H10 -175°; O1-C2-C4-O5 175°; O5-C6-C7-C8 -29°; C6-C7-C8-O9 70°; C7-C8-O9-H17 -60°; hydrogen bond O3-H···O5 2.02 Å; hydrogen bond O9-H···O5 2.10 Å,0.002
3,O1-C2-O3-H10 -175°; O1-C2-C4-O5 175°; O5-C6-C7-C8 -158°; C6-C7-C8-O9 -62°; C7-C8-O9-H17 174°; hydrogen bond O3-H···O5 2.01 Å,0.008
4,O1-C2-O3-H10 -175°; O1-C2-C4-O5 175°; O5-C6-C7-C8 76°; C6-C7-C8-O9 179°; C7-C8-O9-H17 177°; hydrogen bond O3-H···O5 2.01 Å,0.042
5,O1-C2-O3-H10 -175°; O1-C2-C4-O5 174°; O5-C6-C7-C8 -164°; C6-C7-C8-O9 -62°; C7-C8-O9-H17 -75°; hydrogen bond O3-H···O5 2.01 Å,0.047

COc1cncc(C(=O)Cc2cccc3ccccc23)c1

conformer,shape,energy above the lowest (eV)
1,C1-O2-C3-C4 -179°; C6-C7-C8-O9 164°; C7-C8-C10-C11 -65°; C8-C10-C11-C12 116°,0.000
2,C1-O2-C3-C4 180°; C6-C7-C8-O9 -163°; C7-C8-C10-C11 65°; C8-C10-C11-C12 -114°,0.000
3,C1-O2-C3-C4 -180°; C6-C7-C8-O9 -177°; C7-C8-C10-C11 -75°; C8-C10-C11-C12 -42°,0.032